# Isomers, calculated (gas phase, 298.15 K)

## C5H10N2O3 (±0.2 kcal/mol)

| isomer | enthalpy above the lowest of these (kcal/mol) |
| --- | --- |
| C/N=C(/COC)C[N+](=O)[O-] | 1.8 |
| C/N=C(\COC)C[N+](=O)[O-] | 0.0 |

## C4H9NO4S (±0.5 kcal/mol)

| isomer | enthalpy above the lowest of these (kcal/mol) |
| --- | --- |
| CNS(=O)(=O)COC(C)=O | 10.6 |
| C[C@H](C[N+](=O)[O-])S(C)(=O)=O | 72.2 |
| CC(=O)OCNS(C)(=O)=O | 2.1 |
| COCNS(=O)(=O)CC=O | 33.7 |
| CCNS(=O)(=O)CC(=O)O | 0.0 |
| CS(=O)(=O)CC(=O)[C@H](N)O | 15.2 |

## C15H20N6OS (±0.3 kcal/mol)

| isomer | enthalpy above the lowest of these (kcal/mol) |
| --- | --- |
| O[C@H]([C@@H]1CCSC1)[C@@H](NCc1cncnn1)Nc1ccccn1 | 1.7 |
| O[C@H]([C@@H]1CCSC1)[C@H](NCc1cncnn1)Nc1ccccn1 | 2.6 |
| O[C@H]([C@H]1CCSC1)[C@@H](NCc1cncnn1)Nc1ccccn1 | 0.0 |
| O[C@H]([C@H]1CCSC1)[C@H](NCc1cncnn1)Nc1ccccn1 | 2.5 |

## C12H18O5 (±0.3 kcal/mol)

| isomer | enthalpy above the lowest of these (kcal/mol) |
| --- | --- |
| COC(=O)[C@H]1CCC[C@@H]2COC[C@@]21COC=O | 0.4 |
| COC(=O)[C@H]1CCC[C@H]2COC[C@@]21COC=O | 2.5 |
| COC(=O)[C@H]1CCC[C@@H]2COC[C@]21COC=O | 7.7 |
| COC(=O)[C@H]1CCC[C@H]2COC[C@]21COC=O | 0.0 |

## C7H12NOP (±0.5 kcal/mol)

| isomer | enthalpy above the lowest of these (kcal/mol) |
| --- | --- |
| C#CCC(=N)OCP(C)C | 30.1 |
| C=C/C=N/C(=O)CP(C)C | 0.0 |
| C#CCC[C@H](N=O)P(C)C | 72.5 |

## C6H13ClOSSi (±0.5 kcal/mol)

| isomer | enthalpy above the lowest of these (kcal/mol) |
| --- | --- |
| C[Si](C)(C)CC(=O)SCCl | 0.0 |
| C[Si](C)(C)COC(=S)CCl | 20.8 |

## C6H10O2S (±0.19 kcal/mol)

| isomer | enthalpy above the lowest of these (kcal/mol) |
| --- | --- |
| COC(=O)[C@H]1C[C@H]1SC | 3.0 |
| COC(=O)[C@H]1C[C@@H]1SC | 0.0 |

## C7H12N2O3 (±0.2 kcal/mol)

| isomer | enthalpy above the lowest of these (kcal/mol) |
| --- | --- |
| CN(C)[C@H]1CC[C@@H]([N+](=O)[O-])C1=O | 0.0 |
| CN(C)[C@H]1CC[C@H]([N+](=O)[O-])C1=O | 0.0 |